Relaxed molecules: calculated positions (bohr); atoms in no particular order

25
C6H13NO4S
O -0.344 1.450 4.666
N 0.936 0.944 -1.458
C 3.095 -0.179 -0.190
H 2.824 -0.171 1.842
S -2.353 -0.325 4.243
H 1.762 4.746 -2.328
H -5.431 2.304 5.831
H 5.929 -1.817 -3.864
O -2.702 -2.400 5.946
C -1.908 -1.627 1.164
C 4.253 -2.954 -3.451
O -3.303 1.543 -1.676
H 4.686 -4.935 -3.754
C -5.215 1.358 4.018
C -1.485 0.432 -0.785
H -3.622 -2.650 0.673
H 4.725 1.003 -0.654
H -6.742 0.021 3.714
H -0.293 3.175 -4.443
O 3.543 -2.693 -0.886
H -0.350 -2.955 1.364
H 2.989 2.460 -4.454
H 2.722 -2.393 -4.717
C 1.379 2.956 -3.277
H -5.091 2.708 2.477

Bonds of each atom but hydrogen, with their lengths:
O1: S5 2.714
N2: C3 2.744, C15 2.564, C24 2.748
C3: N2 2.744, H4 2.050, H17 2.066, O20 2.647
S5: O1 2.714, O9 2.707, C10 3.372, C14 3.328
O9: S5 2.707
C10: S5 3.372, C15 2.867, H16 2.056, H21 2.057
C11: H8 2.067, H13 2.050, O20 2.674, H23 2.064
O12: C15 2.309
C14: S5 3.328, H7 2.056, H18 2.052, H25 2.052
C15: N2 2.564, C10 2.867, O12 2.309
O20: C3 2.647, C11 2.674
C24: N2 2.748, H6 2.062, H19 2.050, H22 2.055

Double bonds: O1=S5, S5=O9, O12=C15

SMILES: COCN(C)C(=O)CS(C)(=O)=O

Atoms in the order of the SMILES: C11, O20, C3, N2, C24, C15, O12, C10, S5, C14, O9, O1

28
C10H16OSi
C -0.891 3.834 -2.887
C 1.052 -2.808 0.143
H 4.195 3.892 1.738
H -6.263 -4.033 4.475
H 2.301 6.264 -3.100
H -5.519 -6.235 2.083
Si 4.153 1.599 0.133
H -3.364 -0.555 5.465
H -2.222 5.263 -3.543
C -2.590 -3.524 2.821
H -4.128 -6.511 5.089
H -0.901 3.891 -0.819
H -1.255 0.189 -2.602
C 3.733 2.439 -3.282
O -1.820 1.474 -3.754
C -2.123 -1.202 3.972
H 1.612 4.682 -5.936
H 3.295 0.696 -4.304
C -4.751 -5.163 3.659
H 5.568 3.063 -3.999
H -1.302 -6.100 -0.034
H 0.194 2.101 4.139
H 6.584 0.245 0.417
C -0.103 0.300 3.215
C -0.971 -4.308 0.893
H 2.268 -3.479 -1.365
C 1.732 4.442 -3.893
C 1.526 -0.462 1.278

Bonds of each atom but hydrogen, with their lengths:
C1: H9 2.060, H12 2.069, O15 2.680, C27 2.874
C2: C25 2.628, H26 2.050, C28 2.649
Si7: H3 2.799, C14 3.542, H23 2.797, C28 3.530
C10: C16 2.633, C19 2.839, C25 2.637
C14: Si7 3.542, H18 2.067, H20 2.067, C27 2.896
O15: C1 2.680, H13 1.816
C16: H8 2.046, C10 2.633, C24 2.629
C19: H4 2.056, H6 2.055, C10 2.839, H11 2.062
C24: C16 2.629, H22 2.046, C28 2.643
C25: C2 2.628, C10 2.637, H21 2.045
C27: C1 2.874, H5 2.067, C14 2.896, H17 2.061
C28: C2 2.649, Si7 3.530, C24 2.643

Aromatic bonds: C2:C25, C2:C28, C10:C16, C10:C25, C16:C24, C24:C28

SMILES: Cc1ccc([SiH2]CCCO)cc1

Atoms in the order of the SMILES: C19, C10, C16, C24, C28, Si7, C14, C27, C1, O15, C2, C25

22
C6H11BO4
H 3.665 5.949 -3.178
H 2.312 -1.715 0.574
H -2.771 3.203 -1.434
H 0.946 -0.234 3.203
H -0.022 -6.122 6.043
O -0.774 -6.295 1.618
H 0.717 7.038 -1.946
C -1.733 -1.748 -2.558
H -0.873 -5.920 -0.172
C 1.165 3.015 -1.981
O 0.312 -4.429 5.481
H -3.348 -0.703 0.855
H 3.032 5.878 0.122
O 2.080 1.439 -3.370
C -1.489 -0.441 -0.028
C 2.218 5.641 -1.757
H -1.069 3.373 1.391
B -0.007 -4.231 2.926
C -1.155 2.397 -0.422
H -2.574 -0.598 -4.080
C 0.570 -1.570 1.677
O -1.204 -3.934 -2.963

Bonds of each atom but hydrogen, with their lengths:
O6: H9 1.832, B18 2.561
C8: C15 2.858, H20 2.085, O22 2.285
C10: O14 2.291, C16 2.838, C19 2.863
O11: H5 1.815, B18 2.582
O14: C10 2.291
C15: C8 2.858, H12 2.075, C19 2.885, C21 2.902
C16: H1 2.051, H7 2.059, C10 2.838, H13 2.061
B18: O6 2.561, O11 2.582, C21 2.996
C19: H3 2.070, C10 2.863, C15 2.885, H17 2.061
C21: H2 2.067, H4 2.063, C15 2.902, B18 2.996
O22: C8 2.285

Double bonds: C8=O22, C10=O14

SMILES: CC(=O)C[C@@H](C=O)CB(O)O

Atoms in the order of the SMILES: C16, C10, O14, C19, C15, C8, O22, C21, B18, O6, O11

9
C3H3NO2
C -0.458 0.281 -0.935
C 0.930 0.776 1.522
H 2.360 2.248 1.523
H 1.589 -0.934 2.456
N 0.225 -4.105 -3.103
H -0.291 1.793 -2.324
C -0.111 -2.171 -2.148
O -2.816 0.464 0.425
O -1.428 1.647 2.587

Bonds of each atom but hydrogen, with their lengths:
C1: C2 2.865, H6 2.060, C7 2.758, O8 2.728
C2: C1 2.865, H3 2.052, H4 2.057, O9 2.730
N5: C7 2.183
C7: C1 2.758, N5 2.183
O8: C1 2.728, O9 2.828
O9: C2 2.730, O8 2.828

Triple bond: N5#C7

SMILES: N#C[C@@H]1COO1

Atoms in the order of the SMILES: N5, C7, C1, C2, O9, O8

21
C5H11BNO2P
H -5.476 1.735 -1.934
C 0.942 -3.408 2.028
C -1.046 -1.547 -1.721
H -0.156 -5.116 1.643
H 1.683 3.568 -2.655
H -5.595 2.630 -5.171
N 2.396 -3.372 3.940
H -2.059 -3.325 -1.934
H 1.647 0.374 0.545
B 3.995 -1.314 4.766
P -1.552 0.711 -4.224
H 1.501 0.078 7.056
C -0.372 3.620 -2.769
C -4.976 1.175 -3.852
O 3.197 0.400 6.518
H 6.884 -2.356 2.774
O 6.429 -1.069 3.960
H -1.153 3.923 -0.887
C 0.564 -1.339 0.230
H -0.888 5.202 -3.980
H -5.960 -0.568 -4.328

Bonds of each atom but hydrogen, with their lengths:
C2: H4 2.067, N7 2.402, C19 2.767
C3: H8 2.057, P11 3.409, C19 2.538
N7: C2 2.402, B10 2.734
B10: N7 2.734, O15 2.578, O17 2.576
P11: C3 3.409, C13 3.460, C14 3.475
C13: H5 2.059, P11 3.460, H18 2.060, H20 2.058
C14: H1 2.060, H6 2.059, P11 3.475, H21 2.057
O15: B10 2.578, H12 1.808
O17: B10 2.576, H16 1.808
C19: C2 2.767, C3 2.538, H9 2.051

Double bonds: C2=N7, C3=C19

SMILES: CP(C)/C=C/C=N\B(O)O

Atoms in the order of the SMILES: C14, P11, C13, C3, C19, C2, N7, B10, O15, O17

21
C9H9FOS
H -0.599 0.259 3.695
H -1.418 -2.524 -4.734
H -1.366 4.796 4.519
C -0.888 0.657 -0.371
C -0.450 -3.307 -3.116
H 2.723 -7.977 -0.213
C -1.311 4.125 2.580
H 2.767 3.868 2.635
S 1.527 -3.778 1.252
C -0.131 -2.000 -0.913
C 1.777 -6.271 -0.794
H -2.394 1.169 -1.695
C 1.255 4.453 1.351
H -2.704 5.178 1.480
F 1.753 6.872 0.566
C 1.208 2.602 -0.871
C -1.762 1.276 2.326
O 2.525 2.723 -2.710
C 0.636 -5.764 -3.050
H -3.717 0.738 2.657
H 0.568 -7.092 -4.594

Bonds of each atom but hydrogen, with their lengths:
C4: C10 2.815, H12 2.070, C16 2.903, C17 2.902
C5: H2 2.042, C10 2.581, C19 2.687
C7: H3 2.053, C13 2.864, H14 2.064, C17 2.896
S9: C10 3.255, C11 3.235
C10: C4 2.815, C5 2.581, S9 3.255
C11: H6 2.035, S9 3.235, C19 2.578
C13: C7 2.864, H8 2.068, F15 2.591, C16 2.892
F15: C13 2.591
C16: C4 2.903, C13 2.892, O18 2.265
C17: H1 2.064, C4 2.902, C7 2.896, H20 2.055
O18: C16 2.265
C19: C5 2.687, C11 2.578, H21 2.038

Double bond: C16=O18
Aromatic bonds: C5:C10, C5:C19, S9:C10, S9:C11, C11:C19

SMILES: O=C1[C@@H](F)CC[C@@H]1c1cccs1

Atoms in the order of the SMILES: O18, C16, C13, F15, C7, C17, C4, C10, C5, C19, C11, S9